Calculated vibrations (isolated molecules, harmonic)

**O/N=C/c1cc2ccc3ccccc3c2cn1, C14H10N2O**

Harmonic vibrations (cm^-1): 38, 88, 103, 108, 143, 220, 227, 233, 322, 364, 400, 409, 419, 459, 476, 490, 500, 535, 537, 558, 653, 660, 724, 747, 749, 760, 805, 823, 830, 883, 886, 917, 945, 969, 971, 985, 989, 1000, 1001, 1016, 1059, 1125, 1162, 1177, 1187, 1206, 1241, 1260, 1282, 1311, 1334, 1357, 1379, 1399, 1439, 1459, 1479, 1501, 1523, 1552, 1613, 1636, 1657, 1670, 1680, 3151, 3175, 3178, 3180, 3191, 3195, 3199, 3206, 3216, 3841
Zero-point energy: 130.3 kcal/mol
Entropy at 298.15 K (vibrations below 60 cm^-1 counted as 60): 468.9 J/(mol K)
Rotational constants (GHz): 1.576, 0.231, 0.201

**O/N=C\c1cc2ccc3ccccc3c2cn1, C14H10N2O**

Harmonic vibrations (cm^-1): 50, 72, 105, 133, 167, 228, 259, 289, 294, 394, 417, 422, 465, 501, 508, 536, 559, 559, 563, 671, 675, 744, 746, 760, 777, 804, 818, 828, 872, 878, 884, 885, 914, 946, 947, 971, 988, 990, 1003, 1022, 1060, 1124, 1165, 1176, 1187, 1220, 1249, 1271, 1309, 1338, 1352, 1363, 1384, 1397, 1458, 1477, 1492, 1521, 1552, 1575, 1612, 1637, 1644, 1660, 1671, 3177, 3177, 3180, 3186, 3188, 3194, 3196, 3207, 3216, 3364
Zero-point energy: 131.0 kcal/mol
Entropy at 298.15 K (vibrations below 60 cm^-1 counted as 60): 459.7 J/(mol K)
Rotational constants (GHz): 1.337, 0.259, 0.217

**O/N=C/c1cc2ncnnc2cc1CNc1ccc2c(n1)NCC2, C16H15N7O**

Harmonic vibrations (cm^-1): 18, 26, 43, 59, 82, 116, 128, 138, 150, 161, 196, 215, 270, 278, 309, 317, 344, 352, 370, 386, 413, 435, 438, 485, 488, 493, 517, 557, 573, 577, 612, 617, 641, 654, 692, 707, 724, 763, 775, 800, 803, 812, 819, 820, 848, 896, 899, 914, 947, 956, 964, 966, 973, 976, 1003, 1030, 1035, 1071, 1089, 1105, 1118, 1135, 1158, 1190, 1199, 1207, 1229, 1240, 1268, 1271, 1297, 1304, 1310, 1325, 1332, 1346, 1356, 1382, 1389, 1408, 1440, 1443, 1476, 1481, 1485, 1496, 1512, 1515, 1527, 1538, 1547, 1600, 1647, 1659, 1661, 1674, 3009, 3034, 3088, 3105, 3115, 3120, 3140, 3178, 3191, 3198, 3207, 3211, 3599, 3614, 3835
Zero-point energy: 191.1 kcal/mol
Entropy at 298.15 K (vibrations below 60 cm^-1 counted as 60): 593.5 J/(mol K)
Rotational constants (GHz): 0.275, 0.199, 0.128

**O/N=C\c1cc2ncnnc2cc1CNc1ccc2c(n1)NCC2, C16H15N7O**

Harmonic vibrations (cm^-1): 5, 19, 35, 47, 70, 95, 114, 150, 160, 170, 195, 210, 260, 274, 293, 320, 332, 379, 385, 401, 431, 434, 459, 474, 481, 494, 541, 547, 562, 583, 596, 631, 643, 668, 684, 712, 722, 760, 770, 797, 803, 813, 818, 821, 845, 888, 895, 904, 917, 938, 947, 958, 964, 966, 974, 1032, 1034, 1072, 1089, 1105, 1118, 1132, 1155, 1192, 1199, 1204, 1230, 1245, 1261, 1271, 1298, 1308, 1324, 1329, 1332, 1350, 1356, 1370, 1383, 1390, 1407, 1443, 1468, 1475, 1486, 1497, 1511, 1528, 1529, 1540, 1548, 1600, 1650, 1659, 1663, 1700, 3008, 3035, 3074, 3106, 3116, 3125, 3170, 3178, 3192, 3194, 3196, 3206, 3609, 3642, 3836
Zero-point energy: 190.9 kcal/mol
Entropy at 298.15 K (vibrations below 60 cm^-1 counted as 60): 595.1 J/(mol K)
Rotational constants (GHz): 0.311, 0.192, 0.137

**O/N=C\c1cc[nH]c1, C5H6N2O**

Harmonic vibrations (cm^-1): 85, 198, 205, 322, 417, 521, 550, 566, 641, 670, 716, 814, 832, 862, 902, 920, 924, 990, 1084, 1097, 1162, 1244, 1313, 1339, 1382, 1428, 1476, 1525, 1595, 1699, 3176, 3248, 3279, 3312, 3689, 3847
Zero-point energy: 68.7 kcal/mol
Entropy at 298.15 K (vibrations below 60 cm^-1 counted as 60): 343.9 J/(mol K)
Rotational constants (GHz): 5.606, 1.448, 1.151